Calculated conformers (isolated molecules, atoms numbered as in the SMILES, hydrogens last, machine-learned potential, ±0.1 kcal/mol):

CC(=O)[C@H]1C(=O)OC[C@@H]1Br:

conformer,shape,ΔE (kcal/mol)
1,C1-C2-C4-C5 76°,0.00
2,C1-C2-C4-C5 77°,0.48
3,C1-C2-C4-C5 -43°,3.73

C=C(N)OCN1C[C@H]([N+](=O)[O-])O[C@H]1[C@H](O)c1ccccc1:

conformer,shape,ΔE (kcal/mol)
1,C1-C2-N3-H24 -22°; C1-C2-O4-C5 2°; C2-O4-C5-N6 169°; O4-C5-N6-C7 56°; C7-C8-N9-O10 -115°,0.00
2,C1-C2-N3-H24 -157°; C1-C2-O4-C5 -4°; C2-O4-C5-N6 179°; O4-C5-N6-C7 57°; C7-C8-N9-O10 61°,1.47
3,C1-C2-N3-H24 146°; C1-C2-O4-C5 -2°; C2-O4-C5-N6 -174°; O4-C5-N6-C7 -58°; C7-C8-N9-O10 -90°; hydrogen bond O15-H···O12 2.22 Å,3.29
4,C1-C2-N3-H24 -16°; C1-C2-O4-C5 1°; C2-O4-C5-N6 107°; O4-C5-N6-C7 62°; C7-C8-N9-O10 -124°; hydrogen bond N3-H···O10 2.28 Å,4.05
5,C1-C2-N3-H24 18°; C1-C2-O4-C5 -1°; C2-O4-C5-N6 -175°; O4-C5-N6-C7 -59°; C7-C8-N9-O10 -84°,5.62

C=C(N)OCN1C[C@H]([N+](=O)[O-])O[C@H]1[C@@H](O)c1ccccc1:

conformer,shape,ΔE (kcal/mol)
1,C1-C2-N3-H24 -27°; C1-C2-O4-C5 -6°; C2-O4-C5-N6 -180°; O4-C5-N6-C7 57°; C7-C8-N9-O10 60°,0.00
2,C1-C2-N3-H24 158°; C1-C2-O4-C5 4°; C2-O4-C5-N6 -178°; O4-C5-N6-C7 61°; C7-C8-N9-O10 -126°; hydrogen bond O15-H···N6 2.23 Å,1.46
3,C1-C2-N3-H24 -143°; C1-C2-O4-C5 0°; C2-O4-C5-N6 -179°; O4-C5-N6-C7 -53°; C7-C8-N9-O10 -85°; hydrogen bond O15-H···O12 2.27 Å,2.07
4,C1-C2-N3-H24 -134°; C1-C2-O4-C5 -97°; C2-O4-C5-N6 -148°; O4-C5-N6-C7 61°; C7-C8-N9-O10 -130°; hydrogen bond N3-H···O11 2.18 Å; hydrogen bond O15-H···N6 2.28 Å,2.35
5,C1-C2-N3-H24 -12°; C1-C2-O4-C5 -125°; C2-O4-C5-N6 -174°; O4-C5-N6-C7 -52°; C7-C8-N9-O10 -84°; hydrogen bond N3-H···O15 2.23 Å; hydrogen bond O15-H···O12 2.18 Å,2.49

C=C(N)OCN1C[C@H]([N+](=O)[O-])O[C@@H]1[C@H](O)c1ccccc1:

conformer,shape,ΔE (kcal/mol)
1,C1-C2-N3-H24 21°; C1-C2-O4-C5 -4°; C2-O4-C5-N6 -171°; O4-C5-N6-C7 49°; C7-C8-N9-O10 -121°; hydrogen bond O15-H···O10 2.15 Å,0.00
2,C1-C2-N3-H24 -20°; C1-C2-O4-C5 0°; C2-O4-C5-N6 176°; O4-C5-N6-C7 63°; C7-C8-N9-O10 -108°; hydrogen bond O15-H···O10 1.96 Å,1.31
3,C1-C2-N3-H24 148°; C1-C2-O4-C5 0°; C2-O4-C5-N6 179°; O4-C5-N6-C7 -59°; C7-C8-N9-O10 -131°,2.22
4,C1-C2-N3-H24 -156°; C1-C2-O4-C5 -7°; C2-O4-C5-N6 81°; O4-C5-N6-C7 62°; C7-C8-N9-O10 -111°,2.25
5,C1-C2-N3-H24 156°; C1-C2-O4-C5 3°; C2-O4-C5-N6 -177°; O4-C5-N6-C7 61°; C7-C8-N9-O10 -135°; hydrogen bond N3-H···O10 2.26 Å,2.61

C=C(N)OCN1C[C@H]([N+](=O)[O-])O[C@@H]1[C@@H](O)c1ccccc1:

conformer,shape,ΔE (kcal/mol)
1,C1-C2-N3-H24 147°; C1-C2-O4-C5 0°; C2-O4-C5-N6 -177°; O4-C5-N6-C7 -62°; C7-C8-N9-O10 66°,0.00
2,C1-C2-N3-H24 19°; C1-C2-O4-C5 0°; C2-O4-C5-N6 179°; O4-C5-N6-C7 -63°; C7-C8-N9-O10 -105°; hydrogen bond O15-H···O10 1.97 Å,1.05
3,C1-C2-N3-H24 4°; C1-C2-O4-C5 -50°; C2-O4-C5-N6 -108°; O4-C5-N6-C7 -58°; C7-C8-N9-O10 -99°; hydrogen bond N3-H···O12 2.28 Å; hydrogen bond O15-H···O10 2.00 Å,1.40
4,C1-C2-N3-H24 6°; C1-C2-O4-C5 134°; C2-O4-C5-N6 -82°; O4-C5-N6-C7 -57°; C7-C8-N9-O10 -106°; hydrogen bond O15-H···O10 1.98 Å,2.23
5,C1-C2-N3-H24 -18°; C1-C2-O4-C5 2°; C2-O4-C5-N6 178°; O4-C5-N6-C7 68°; C7-C8-N9-O10 75°; hydrogen bond O15-H···O11 1.96 Å,4.49

CC(=O)/C=C/C=N\C1CCC1:

conformer,shape,ΔE (kcal/mol)
1,C1-C2-C4-C5 0°; C4-C5-C6-N7 -179°; C6-N7-C8-C9 -177°,0.00
2,C1-C2-C4-C5 -179°; C4-C5-C6-N7 179°; C6-N7-C8-C9 176°,0.22
3,C1-C2-C4-C5 0°; C4-C5-C6-N7 -179°; C6-N7-C8-C9 88°,1.26
4,C1-C2-C4-C5 180°; C4-C5-C6-N7 -179°; C6-N7-C8-C9 87°,1.57
5,C1-C2-C4-C5 -1°; C4-C5-C6-N7 -42°; C6-N7-C8-C9 -152°,2.74